Enthalpies of isomers, calculated (gas phase, 298.15 K)

C12H8N4O2 (±3 kJ/mol)

isomer	ΔH relative to the lowest isomer listed (kJ/mol)
COC(=O)c1ncnc2cc3ncncc3cc12	0.0
N#CCc1ccnc(-c2ccc([N+](=O)[O-])cc2)n1	257.2

C11H15N5O (±1.1 kJ/mol)

isomer	ΔH relative to the lowest isomer listed (kJ/mol)
O[C@H](c1c[nH]cn1)[C@H]1CCCCc2[nH]nnc21	0.0
O[C@H](c1c[nH]cn1)[C@@H]1CCCCc2[nH]nnc21	4.9

C11H16N4O3 (±1.2 kJ/mol)

isomer	ΔH relative to the lowest isomer listed (kJ/mol)
C[C@H](c1[nH]nnc1[N+](=O)[O-])[C@H]1CC[C@H]2CO[C@H]2C1	0.0
C[C@H](c1[nH]nnc1[N+](=O)[O-])[C@H]1CC[C@@H]2CO[C@@H]2C1	13.2
C[C@H](c1[nH]nnc1[N+](=O)[O-])[C@H]1CC[C@@H]2CO[C@H]2C1	55.6
C[C@H](c1[nH]nnc1[N+](=O)[O-])[C@H]1CC[C@H]2CO[C@@H]2C1	64.4